## Computed enthalpies of homolysis (isolated molecules, 298.15 K, from a machine-learned potential, ±2 kJ/mol)

### CC#CC(O)(C#N)Cc1ccc(OC)cc1

bond,radicals formed,enthalpy of homolysis (kJ/mol)
C-C,CC#C[C](O)C#N + [CH2]c1ccc(OC)cc1,242.8
C-O,CC#CC(O)(C#N)Cc1ccc([O])cc1 + [CH3] (methyl radical),272.2
C-O,CC#C[C](C#N)Cc1ccc(OC)cc1 + [OH] (hydroxyl radical),315.1
C-H,[CH2]C#CC(O)(C#N)Cc1ccc(OC)cc1 + [H] (hydrogen atom),384.4
C-H,CC#CC(O)(C#N)[CH]c1ccc(OC)cc1 + [H] (hydrogen atom),386.0
C-H,[CH2]Oc1ccc(CC(O)(C#N)C#CC)cc1 + [H] (hydrogen atom),409.2
C-C,CC#C[C](O)Cc1ccc(OC)cc1 + [C]#N,419.7
C-O,CC#CC(O)(C#N)Cc1cc[c]cc1 + C[O] (methoxy radical),427.4
C-C,[CH2]C(O)(C#N)C#CC + COc1cc[c]cc1,451.4
C-C,[C]#CC + COc1ccc(C[C](O)C#N)cc1,451.7
O-H,CC#CC([O])(C#N)Cc1ccc(OC)cc1 + [H] (hydrogen atom),455.4
C-H,CC#CC(O)(C#N)Cc1[c]cc(OC)cc1 + [H] (hydrogen atom),471.4
C-H,CC#CC(O)(C#N)Cc1c[c]c(OC)cc1 + [H] (hydrogen atom),472.5
C-C,[CH3] (methyl radical) + [C]#CC(O)(C#N)Cc1ccc(OC)cc1,533.9

### CC(=O)OC(Br)C[N+](=O)[O-]

bond,radicals formed,enthalpy of homolysis (kJ/mol)
C-N,[CH2]C(Br)OC(C)=O + O=[N+][O-],239.9
C-Br,CC(=O)O[CH]C[N+](=O)[O-] + [Br] (bromine atom),278.8
C-O,CC([O])=O + O=[N+]([O-])C[CH]Br,363.7
C-C,CC(=O)O[CH]Br + [CH2][N+](=O)[O-],374.6
C-C,[CH3] (methyl radical) + O=[C]OC(Br)C[N+](=O)[O-],405.9
C-H,[CH2]C(=O)OC(Br)C[N+](=O)[O-] + [H] (hydrogen atom),412.8
C-H,CC(=O)OC(Br)[CH][N+](=O)[O-] + [H] (hydrogen atom),414.4
C-O,C[C]=O (acetyl radical) + [O]C(Br)C[N+](=O)[O-],415.4
C-H,CC(=O)O[C](Br)C[N+](=O)[O-] + [H] (hydrogen atom),418.1